Relaxed molecules, calculated positions (Å). Atoms in the order of the SMILES, hydrogens last

atom,x (Å),y (Å),z (Å)
C1,-1.881,-2.756,0.741
C2,-1.196,-1.429,0.882
O3,-1.222,-0.745,1.891
N4,-0.549,-0.991,-0.233
N5,0.175,0.172,-0.095
C6,1.081,0.505,-1.010
S7,1.414,-0.411,-2.353
N8,1.774,1.684,-0.766
C9,1.233,2.775,-0.061
F10,0.059,3.197,-0.541
F11,1.024,2.469,1.224
F12,2.087,3.785,-0.125
H13,-1.733,-3.199,-0.241
H14,-2.945,-2.617,0.916
H15,-1.498,-3.425,1.507
H16,-0.255,-1.555,-1.021
H17,0.052,0.598,0.816
H18,2.378,1.944,-1.529

Bonds of each atom but hydrogen, with their lengths:
C1: C2 1.500, H13 1.087, H14 1.087, H15 1.087
C2: C1 1.500, O3 1.219, N4 1.361
O3: C2 1.219
N4: C2 1.361, N5 1.377, H16 1.013
N5: N4 1.377, C6 1.330, H17 1.013
C6: N5 1.330, S7 1.659, N8 1.389
S7: C6 1.659
N8: C6 1.389, C9 1.407, H18 1.007
C9: N8 1.407, F10 1.337, F11 1.337, F12 1.324
F10: C9 1.337
F11: C9 1.337
F12: C9 1.324

Double bonds: C2=O3, C6=S7

SMILES: CC(=O)NNC(=S)NC(F)(F)F

---

atom,x (Å),y (Å),z (Å)
C1,0.214,2.594,2.013
C2,-0.147,1.447,1.959
C3,-0.565,0.053,1.895
C4,0.051,-0.707,0.727
O5,-0.422,-2.000,0.792
C6,1.537,-0.661,0.793
N7,2.687,-0.621,0.900
O8,-0.373,-0.027,-0.461
C9,-0.015,-0.601,-1.634
C10,-0.451,0.231,-2.794
O11,0.575,-1.651,-1.694
H12,0.533,3.605,2.063
H13,-0.287,-0.475,2.806
H14,-1.644,-0.026,1.774
H15,-0.013,-2.483,0.062
H16,-1.526,0.387,-2.748
H17,0.028,1.206,-2.737
H18,-0.181,-0.269,-3.716

Bonds of each atom but hydrogen, with their lengths:
C1: C2 1.204, H12 1.061
C2: C1 1.204, C3 1.457
C3: C2 1.457, C4 1.524, H13 1.089, H14 1.089
C4: C3 1.524, O5 1.378, C6 1.488, O8 1.433
O5: C4 1.378, H15 0.966
C6: C4 1.488, N7 1.156
N7: C6 1.156
O8: C4 1.433, C9 1.354
C9: O8 1.354, C10 1.493, O11 1.206
C10: C9 1.493, H16 1.087, H17 1.088, H18 1.083
O11: C9 1.206

Double bond: C9=O11
Triple bonds: C1#C2, C6#N7

SMILES: C#CC[C@](O)(C#N)OC(C)=O

---

atom,x (Å),y (Å),z (Å)
C1,0.407,2.700,-1.922
C2,0.202,1.302,-1.413
C3,1.291,0.508,-1.043
C4,1.109,-0.793,-0.599
C5,-0.172,-1.342,-0.511
C6,-0.380,-2.709,0.057
S7,-0.063,-2.775,1.858
S8,-1.355,-1.411,2.606
C9,-0.447,0.171,2.481
C10,0.861,0.121,3.116
N11,1.907,0.075,3.606
C12,-1.260,-0.558,-0.881
C13,-1.074,0.748,-1.327
H14,-0.477,3.313,-1.759
H15,1.253,3.177,-1.428
H16,0.613,2.693,-2.993
H17,2.291,0.919,-1.097
H18,1.965,-1.380,-0.289
H19,0.332,-3.430,-0.348
H20,-1.388,-3.070,-0.131
H21,-1.078,0.899,2.992
H22,-0.343,0.463,1.438
H23,-2.260,-0.965,-0.809
H24,-1.933,1.344,-1.606

Bonds of each atom but hydrogen, with their lengths:
C1: C2 1.502, H14 1.088, H15 1.090, H16 1.091
C2: C1 1.502, C3 1.398, C13 1.394
C3: C2 1.398, C4 1.387, H17 1.083
C4: C3 1.387, C5 1.396, H18 1.083
C5: C4 1.396, C6 1.495, C12 1.391
C6: C5 1.495, S7 1.830, H19 1.091, H20 1.087
S7: C6 1.830, S8 2.022
S8: S7 2.022, C9 1.828
C9: S8 1.828, C10 1.455, H21 1.091, H22 1.088
C10: C9 1.455, N11 1.156
N11: C10 1.156
C12: C5 1.391, C13 1.393, H23 1.082
C13: C2 1.394, C12 1.393, H24 1.082

Triple bond: C10#N11
Aromatic bonds: C2:C3, C2:C13, C3:C4, C4:C5, C5:C12, C12:C13

SMILES: Cc1ccc(CSSCC#N)cc1